**Vibrations (computed, gas phase, harmonic)**

**CONC(=S)NOc1ccccc1, C8H10N2O2S**

Frequencies (harmonic, cm-1): 23, 28, 59, 110, 122, 169, 194, 246, 259, 303, 309, 416, 461, 475, 506, 521, 578, 609, 625, 650, 701, 732, 765, 802, 826, 840, 914, 983, 992, 1002, 1016, 1033, 1046, 1099, 1171, 1175, 1179, 1182, 1222, 1227, 1254, 1330, 1348, 1359, 1456, 1475, 1488, 1493, 1509, 1517, 1528, 1644, 1649, 3043, 3128, 3163, 3188, 3196, 3206, 3214, 3230, 3562, 3585
Zero-point energy: 467.4 kJ/mol
Entropy at 298.15 K (vibrations below 60 cm^-1 counted as 60): 469.4 J/(mol K)
Rotational constants (GHz): 1.432, 0.348, 0.325

**N#C[C@@H](CO)CC1CCC1, C8H13NO**

Frequencies (harmonic, cm-1): 45, 66, 92, 116, 148, 179, 241, 274, 317, 360, 412, 442, 546, 622, 633, 773, 785, 796, 885, 913, 939, 962, 981, 1005, 1042, 1072, 1098, 1122, 1132, 1163, 1203, 1213, 1226, 1257, 1262, 1269, 1274, 1297, 1300, 1354, 1378, 1395, 1408, 1426, 1483, 1488, 1493, 1514, 1519, 2286, 3024, 3026, 3044, 3050, 3056, 3061, 3073, 3078, 3113, 3114, 3119, 3136, 3820
Zero-point energy: 525.9 kJ/mol
Entropy at 298.15 K (vibrations below 60 cm^-1 counted as 60): 428.9 J/(mol K)
Rotational constants (GHz): 2.608, 0.655, 0.595

**C[C@@H](Oc1c(C(F)(F)F)cnn1C)[C@H](NNC=O)[Si](C)(C)CNN, C12H23F3N6O2Si**

Frequencies (harmonic, cm-1): 18, 27, 38, 43, 60, 67, 77, 84, 90, 103, 113, 117, 119, 137, 149, 154, 166, 173, 183, 189, 196, 207, 224, 228, 234, 288, 297, 301, 326, 338, 343, 357, 374, 391, 426, 454, 471, 489, 520, 577, 594, 601, 624, 662, 671, 679, 695, 699, 710, 733, 739, 770, 779, 808, 817, 826, 849, 854, 864, 864, 883, 894, 963, 991, 998, 1016, 1033, 1049, 1062, 1063, 1064, 1135, 1144, 1152, 1154, 1157, 1160, 1203, 1215, 1232, 1248, 1257, 1287, 1294, 1296, 1300, 1340, 1343, 1346, 1372, 1384, 1394, 1411, 1437, 1452, 1456, 1462, 1463, 1464, 1470, 1476, 1478, 1495, 1497, 1504, 1506, 1517, 1568, 1605, 1629, 1686, 1718, 2929, 3020, 3022, 3026, 3026, 3045, 3056, 3063, 3076, 3102, 3106, 3113, 3120, 3121, 3142, 3146, 3170, 3262, 3411, 3417, 3475, 3524, 3547
Zero-point energy: 984.7 kJ/mol
Entropy at 298.15 K (vibrations below 60 cm^-1 counted as 60): 752.4 J/(mol K)
Rotational constants (GHz): 0.327, 0.165, 0.142

**COc1ccc(CN=C=O)cc1, C9H9NO2**

Frequencies (harmonic, cm-1): 13, 47, 49, 88, 139, 229, 234, 280, 332, 389, 423, 463, 523, 568, 589, 645, 670, 724, 774, 824, 835, 860, 892, 951, 970, 978, 1031, 1082, 1130, 1183, 1195, 1214, 1240, 1254, 1292, 1337, 1355, 1376, 1450, 1456, 1480, 1507, 1517, 1518, 1557, 1631, 1666, 2313, 3023, 3064, 3092, 3109, 3161, 3173, 3178, 3208, 3222
Zero-point energy: 433.7 kJ/mol
Entropy at 298.15 K (vibrations below 60 cm^-1 counted as 60): 441.9 J/(mol K)
Rotational constants (GHz): 2.055, 0.480, 0.455

**C[P@@H][SiH3], CH7PSi**

Frequencies (harmonic, cm-1): 123, 157, 172, 459, 482, 579, 677, 717, 780, 901, 924, 952, 966, 1020, 1328, 1479, 1486, 2232, 2245, 2257, 2397, 3046, 3132, 3139
Zero-point energy: 189.3 kJ/mol
Entropy at 298.15 K (vibrations below 60 cm^-1 counted as 60): 316.4 J/(mol K)
Rotational constants (GHz): 12.485, 3.919, 3.224

**C#Cc1ccccc1SC[C@@H]1C[C@@H]2CN[C@@H](Cl)N[C@H]2S[C@@H](C#N)C1, C18H20ClN3S2**

Frequencies (harmonic, cm-1): 7, 25, 43, 45, 50, 84, 90, 102, 119, 131, 140, 142, 185, 206, 214, 238, 258, 265, 282, 293, 310, 337, 347, 355, 367, 378, 397, 408, 436, 482, 489, 509, 512, 550, 554, 557, 564, 570, 614, 629, 658, 682, 696, 717, 743, 759, 773, 784, 796, 823, 860, 876, 894, 905, 939, 974, 990, 996, 1005, 1006, 1023, 1049, 1053, 1076, 1080, 1086, 1122, 1142, 1148, 1155, 1172, 1175, 1178, 1204, 1218, 1227, 1241, 1246, 1260, 1274, 1277, 1283, 1297, 1300, 1308, 1319, 1331, 1349, 1359, 1376, 1394, 1414, 1421, 1456, 1467, 1472, 1482, 1489, 1493, 1498, 1513, 1519, 1603, 1630, 2162, 2289, 2960, 3004, 3019, 3023, 3041, 3053, 3055, 3059, 3063, 3075, 3088, 3108, 3171, 3185, 3193, 3204, 3214, 3459, 3572, 3602
Zero-point energy: 920.8 kJ/mol
Entropy at 298.15 K (vibrations below 60 cm^-1 counted as 60): 667.9 J/(mol K)
Rotational constants (GHz): 0.220, 0.179, 0.127